# Computed conformers of c1cnc(C[C@@H]2SCCCC[C@@H]3CNCSC[C@@H]32)cn1 (gas phase, atoms numbered as in the SMILES, hydrogens last, ±0.1 kcal/mol)

| conformer | shape | relative energy (kcal/mol) |
| --- | --- | --- |
| 1 | N3-C4-C5-C6 55°; C4-C5-C6-S7 -177° | 0.00 |
| 2 | N3-C4-C5-C6 64°; C4-C5-C6-S7 -172° | 1.08 |
| 3 | N3-C4-C5-C6 -61°; C4-C5-C6-S7 -62° | 1.12 |
| 4 | N3-C4-C5-C6 89°; C4-C5-C6-S7 73° | 2.02 |
| 5 | N3-C4-C5-C6 -94°; C4-C5-C6-S7 -168° | 2.08 |